**Electron affinities of radicals, calculated (gas phase, 298.15 K, from a machine-learned potential, ±2 kJ/mol)**

radical	anion	electron affinity (kJ/mol)
O=C([CH]F)CC(=O)CF	O=C([CH-]F)CC(=O)CF	230.7
O=C([CH]C(=O)CF)CF	O=C([CH-]C(=O)CF)CF	323.9